**Calculated bond dissociation enthalpy by substituent (isolated molecules, 298.15 K, ±0.5 kcal/mol)**

substituent: molecule; product; bond dissociation enthalpy (kcal/mol)
hydroxymethyl: N#Cc1cccnc1CO; N#Cc1[c]ccnc1CO + [H]; 114.2
H: N#Cc1cccnc1 (3-cyanopyridine); N#Cc1[c]ccnc1 + [H]; 113.9
methoxycarbonyl: COC(=O)c1ncccc1C#N; COC(=O)c1ncc[c]c1C#N + [H]; 114.4
methyl: Cc1ncccc1C#N; Cc1ncc[c]c1C#N + [H]; 113.7
carboxy: N#Cc1cccnc1C(=O)O; N#Cc1[c]ccnc1C(=O)O + [H]; 114.8
ethynyl: C#Cc1ncccc1C#N; C#Cc1ncc[c]c1C#N + [H]; 114.2
cyclopropyl: N#Cc1cccnc1C1CC1; N#Cc1[c]ccnc1C1CC1 + [H]; 113.7
amino: N#Cc1cccnc1N; N#Cc1[c]ccnc1N + [H]; 113.8
benzyl: N#Cc1cccnc1Cc1ccccc1; N#Cc1[c]ccnc1Cc1ccccc1 + [H]; 113.7
acetyl: CC(=O)c1ncccc1C#N; CC(=O)c1ncc[c]c1C#N + [H]; 114.2
methoxy: COc1ncccc1C#N; COc1ncc[c]c1C#N + [H]; 114.2
tert-butyl: CC(C)(C)c1ncccc1C#N; CC(C)(C)c1ncc[c]c1C#N + [H]; 113.5
formyl: N#Cc1cccnc1C=O; N#Cc1[c]ccnc1C=O + [H]; 114.4
methylthio: CSc1ncccc1C#N; CSc1ncc[c]c1C#N + [H]; 113.9
hydroxy: N#Cc1cccnc1O; N#Cc1[c]ccnc1O + [H]; 114.5
aminomethyl: N#Cc1cccnc1CN; N#Cc1[c]ccnc1CN + [H]; 113.7
methylsulfonyl: CS(=O)(=O)c1ncccc1C#N; CS(=O)(=O)c1ncc[c]c1C#N + [H]; 114.5
acetamido: CC(=O)Nc1ncccc1C#N; CC(=O)Nc1ncc[c]c1C#N + [H]; 114.1
mercapto: N#Cc1cccnc1S; N#Cc1[c]ccnc1S + [H]; 113.8
vinyl: C=Cc1ncccc1C#N; C=Cc1ncc[c]c1C#N + [H]; 113.9